Bond strengths (calculated, gas phase, 298.15 K, some bonds left out, machine-learned potential, ±0.019 eV)

**COC(C)(Cl)OC**

| bond | radicals formed | bond dissociation enthalpy (eV) |
| --- | --- | --- |
| C-H | [CH2]C(Cl)(OC)OC + [H] | 4.478 |
| C-H | [CH2]OC(C)(Cl)OC + [H] | 4.246 |
| C-O | C[O] + CO[C](C)Cl | 3.866 |
| C-C | CO[C](Cl)OC + [CH3] | 3.856 |
| C-Cl | CO[C](C)OC + [Cl] | 3.713 |

**COC(C)(N)OC**

| bond | radicals formed | bond dissociation enthalpy (eV) |
| --- | --- | --- |
| N-H | COC(C)([NH])OC + [H] | 4.477 |
| C-H | [CH2]C(N)(OC)OC + [H] | 4.452 |
| C-H | [CH2]OC(C)(N)OC + [H] | 4.164 |
| C-N | CO[C](C)OC + [NH2] | 3.906 |
| C-O | C[O] + CO[C](C)N | 3.883 |
| C-C | CO[C](N)OC + [CH3] | 3.789 |
| C-O | [CH3] + COC(C)(N)[O] | 3.559 |